Calculated conformers (isolated molecules, atoms numbered as in the SMILES, hydrogens last, ±0.4 kJ/mol)

FCNC(=S)Nc1ccncc1

conformer,shape,energy above the lowest (kJ/mol)
1,F1-C2-N3-C4 92°; C2-N3-C4-S5 14°; N3-C4-N6-C7 17°; C4-N6-C7-C8 37°,0.00
2,F1-C2-N3-C4 83°; C2-N3-C4-S5 8°; N3-C4-N6-C7 -8°; C4-N6-C7-C8 147°,0.48
3,F1-C2-N3-C4 -76°; C2-N3-C4-S5 -166°; N3-C4-N6-C7 -173°; C4-N6-C7-C8 31°,1.21
4,F1-C2-N3-C4 83°; C2-N3-C4-S5 9°; N3-C4-N6-C7 178°; C4-N6-C7-C8 154°,9.13

CC(C)c1cn[nH]n1

conformer,shape,energy above the lowest (kJ/mol)
1,C1-C2-C4-C5 117°,0.00
2,C1-C2-C4-C5 62°,0.34

N#CN[C@@H](O)C(=O)O

conformer,shape,energy above the lowest (kJ/mol)
1,C2-N3-C4-O5 151°; N3-C4-O5-H11 105°; N3-C4-C6-O7 -109°; C4-C6-O8-H12 -176°; hydrogen bond O5-H···O7 2.06 Å,0.00
2,C2-N3-C4-O5 79°; N3-C4-O5-H11 36°; N3-C4-C6-O7 30°; C4-C6-O8-H12 7°; hydrogen bond O8-H···O5 2.06 Å,1.63
3,C2-N3-C4-O5 86°; N3-C4-O5-H11 44°; N3-C4-C6-O7 -4°; C4-C6-O8-H12 179°,2.13
4,C2-N3-C4-O5 -58°; N3-C4-O5-H11 125°; N3-C4-C6-O7 -139°; C4-C6-O8-H12 -10°; hydrogen bond O5-H···O7 2.05 Å; hydrogen bond O8-H···N3 2.26 Å,5.15